## Computed bond dissociation enthalpy by substituent (gas phase, 298.15 K, ±0.02 eV)

substituent	molecule	product	bond dissociation enthalpy (eV)
carbamoyl	CCC1CCN(C(N)=O)C(=O)C1	CCC1[CH]C(=O)N(C(N)=O)CC1 + [H]	4.009
carboxy	CCC1CCN(C(=O)O)C(=O)C1	CCC1[CH]C(=O)N(C(=O)O)CC1 + [H]	4.017
methoxycarbonyl	CCC1CCN(C(=O)OC)C(=O)C1	CCC1[CH]C(=O)N(C(=O)OC)CC1 + [H]	4.021
phenyl	CCC1CCN(c2ccccc2)C(=O)C1	CCC1[CH]C(=O)N(c2ccccc2)CC1 + [H]	4.041
vinyl	C=CN1CCC(CC)CC1=O	C=CN1CCC(CC)[CH]C1=O + [H]	4.053
trifluoromethyl	CCC1CCN(C(F)(F)F)C(=O)C1	CCC1[CH]C(=O)N(C(F)(F)F)CC1 + [H]	4.057
tert-butyl	CCC1CCN(C(C)(C)C)C(=O)C1	CCC1[CH]C(=O)N(C(C)(C)C)CC1 + [H]	4.058
mercapto	CCC1CCN(S)C(=O)C1	CCC1[CH]C(=O)N(S)CC1 + [H]	4.059
isopropyl	CCC1CCN(C(C)C)C(=O)C1	CCC1[CH]C(=O)N(C(C)C)CC1 + [H]	4.074
nitro	CCC1CCN([N+](=O)[O-])C(=O)C1	CCC1[CH]C(=O)N([N+](=O)[O-])CC1 + [H]	4.078
ethyl	CCC1CCN(CC)C(=O)C1	CCC1[CH]C(=O)N(CC)CC1 + [H]	4.079
amino	CCC1CCN(N)C(=O)C1	CCC1[CH]C(=O)N(N)CC1 + [H]	4.083
H	CCC1CCNC(=O)C1	CCC1[CH]C(=O)NCC1 + [H]	4.084
hydroxy	CCC1CCN(O)C(=O)C1	CCC1[CH]C(=O)N(O)CC1 + [H]	4.084
methyl	CCC1CCN(C)C(=O)C1	CCC1[CH]C(=O)N(C)CC1 + [H]	4.085
acetamido	CCC1CCN(NC(C)=O)C(=O)C1	CCC1[CH]C(=O)N(NC(C)=O)CC1 + [H]	4.085
bromo	CCC1CCN(Br)C(=O)C1	CCC1[CH]C(=O)N(Br)CC1 + [H]	4.088
chloro	CCC1CCN(Cl)C(=O)C1	CCC1[CH]C(=O)N(Cl)CC1 + [H]	4.110
fluoro	CCC1CCN(F)C(=O)C1	CCC1[CH]C(=O)N(F)CC1 + [H]	4.111
methoxy	CCC1CCN(OC)C(=O)C1	CCC1[CH]C(=O)N(OC)CC1 + [H]	4.112

substituent	molecule	product	bond dissociation enthalpy (eV)
benzyl	CSN1CCN(Cc2ccccc2)CC1	CSN1[CH]CN(Cc2ccccc2)CC1 + [H]	4.016
methyl	CSN1CCN(C)CC1	CSN1[CH]CN(C)CC1 + [H]	4.018
H	CSN1CCNCC1	CSN1[CH]CNCC1 + [H]	4.062
hydroxy	CSN1CCN(O)CC1	CSN1[CH]CN(O)CC1 + [H]	4.063
aminomethyl	CSN1CCN(CN)CC1	CSN1[CH]CN(CN)CC1 + [H]	4.063
methoxy	CON1CCN(SC)CC1	CON1C[CH]N(SC)CC1 + [H]	4.067
cyano	CSN1CCN(C#N)CC1	CSN1[CH]CN(C#N)CC1 + [H]	4.067
chloro	CSN1CCN(Cl)CC1	CSN1[CH]CN(Cl)CC1 + [H]	4.067
fluoro	CSN1CCN(F)CC1	CSN1[CH]CN(F)CC1 + [H]	4.068
nitro	CSN1CCN([N+](=O)[O-])CC1	CSN1[CH]CN([N+](=O)[O-])CC1 + [H]	4.069
mercapto	CSN1CCN(S)CC1	CSN1[CH]CN(S)CC1 + [H]	4.070
hydroxymethyl	CSN1CCN(CO)CC1	CSN1[CH]CN(CO)CC1 + [H]	4.072
acetamido	CSN1CCN(NC(C)=O)CC1	CSN1[CH]CN(NC(C)=O)CC1 + [H]	4.072
cyclopropyl	CSN1CCN(C2CC2)CC1	CSN1[CH]CN(C2CC2)CC1 + [H]	4.072
dimethylamino	CSN1CCN(N(C)C)CC1	CSN1[CH]CN(N(C)C)CC1 + [H]	4.079
methylthio	CSN1CCN(SC)CC1	CSN1[CH]CN(SC)CC1 + [H]	4.082
formyl	CSN1CCN(C=O)CC1	CSN1[CH]CN(C=O)CC1 + [H]	4.090
methylsulfonyl	CSN1CCN(S(C)(=O)=O)CC1	CSN1[CH]CN(S(C)(=O)=O)CC1 + [H]	4.092
carbamoyl	CSN1CCN(C(N)=O)CC1	CSN1[CH]CN(C(N)=O)CC1 + [H]	4.095
tert-butyl	CSN1CCN(C(C)(C)C)CC1	CSN1[CH]CN(C(C)(C)C)CC1 + [H]	4.133

substituent	molecule	product	bond dissociation enthalpy (eV)
carbamoyl	CSCNC(=O)NCC(N)=O	CSCN[C]=O + [NH]CC(N)=O	4.082
ethyl	CCCNC(=O)NCSC	CCC[NH] + CSCN[C]=O	4.083
H	CNC(=O)NCSC	C[NH] + CSCN[C]=O	4.084
ethynyl	C#CCNC(=O)NCSC	C#CC[NH] + CSCN[C]=O	4.088
formyl	CSCNC(=O)NCC=O	CSCN[C]=O + [NH]CC=O	4.092
chloro	CSCNC(=O)NCCl	CSCN[C]=O + [NH]CCl	4.095
methyl	CCNC(=O)NCSC	CC[NH] + CSCN[C]=O	4.097
methylthio	CSCNC(=O)NCSC	CSC[NH] + CSCN[C]=O	4.098
hydroxymethyl	CSCNC(=O)NCCO	CSCN[C]=O + [NH]CCO	4.116
mercapto	CSCNC(=O)NCS	CSCN[C]=O + [NH]CS	4.118
carboxy	CSCNC(=O)NCC(=O)O	CSCN[C]=O + [NH]CC(=O)O	4.124
amino	CSCNC(=O)NCN	CSCN[C]=O + [NH]CN	4.126
aminomethyl	CSCNC(=O)NCCN	CSCN[C]=O + [NH]CCN	4.129
methoxycarbonyl	COC(=O)CNC(=O)NCSC	COC(=O)C[NH] + CSCN[C]=O	4.129
phenyl	CSCNC(=O)NCc1ccccc1	CSCN[C]=O + [NH]Cc1ccccc1	4.134
bromo	CSCNC(=O)NCBr	CSCN[C]=O + [NH]CBr	4.138
nitro	CSCNC(=O)NC[N+](=O)[O-]	CSCN[C]=O + [NH]C[N+](=O)[O-]	4.145
dimethylamino	CSCNC(=O)NCN(C)C	CSCN[C]=O + CN(C)C[NH]	4.177
hydroxy	CSCNC(=O)NCO	CSCN[C]=O + [NH]CO	4.192
acetamido	CSCNC(=O)NCNC(C)=O	CSCN[C]=O + CC(=O)NC[NH]	4.257